Calculated positions (Å) and forces (eV/Å, ±0.009), distorted molecules. Atoms in the order of the SMILES, hydrogens last

OC[C@@H]1C=CCC[C@H]1c1ccc(Cl)cc1

Energy above the relaxed shape: 2.21 eV

Positions:
O1 2.52 -0.11 1.56
C2 2.39 0.02 0.21
C3 1.22 0.65 -0.38
C4 1.69 2.07 -0.25
C5 0.93 3.07 0.20
C6 -0.51 2.90 0.56
C7 -1.07 1.60 0.01
C8 -0.13 0.43 0.32
C9 -0.72 -0.91 -0.02
C10 -1.20 -1.17 -1.31
C11 -1.74 -2.41 -1.63
C12 -1.81 -3.39 -0.65
Cl13 -2.50 -4.94 -1.05
C14 -1.34 -3.16 0.63
C15 -0.80 -1.92 0.93
H16 2.73 0.82 1.71
H17 1.98 -1.33 0.06
H18 3.22 -0.15 -0.39
H19 1.11 0.40 -1.44
H20 2.72 2.27 -0.54
H21 1.36 4.06 0.29
H22 -1.08 3.75 0.19
H23 -0.62 2.93 1.65
H24 -2.06 1.40 0.43
H25 -1.19 1.69 -1.07
H26 0.07 0.44 1.40
H27 -1.15 -0.41 -2.07
H28 -2.11 -2.61 -2.62
H29 -1.40 -3.94 1.38
H30 -0.42 -1.73 1.93

Forces:
O1 0.67 2.54 0.76
C2 -3.02 -10.29 -1.13
C3 -0.53 2.71 -0.34
C4 -0.93 1.28 -0.46
C5 0.08 0.12 0.06
C6 0.01 0.01 -0.02
C7 0.08 0.03 -0.06
C8 0.19 -0.23 0.18
C9 0.05 -0.05 0.03
C10 0.01 0.02 0.00
C11 -0.01 -0.02 0.00
C12 0.00 0.03 -0.03
Cl13 0.01 0.00 0.00
C14 -0.01 -0.02 0.04
C15 0.00 0.02 -0.04
H16 0.25 0.28 1.77
H17 1.03 2.87 -0.22
H18 1.86 0.91 -0.77
H19 0.31 -0.22 0.18
H20 -0.05 -0.01 -0.04
H21 0.01 0.04 0.09
H22 0.00 0.01 0.00
H23 0.00 0.00 -0.01
H24 0.02 -0.03 0.00
H25 -0.01 0.00 0.00
H26 -0.02 -0.01 0.00
H27 0.00 0.00 -0.01
H28 0.00 0.00 0.01
H29 0.01 0.01 -0.01
H30 0.01 0.00 0.01

CC[C@@H]1C(=O)OC[C@@H]1O

Energy above the relaxed shape: 4.94 eV

Positions:
C1 -1.91 1.14 0.56
C2 -0.76 0.31 1.15
C3 -0.13 -0.64 -0.04
C4 0.75 -1.70 0.54
O5 0.65 -2.37 1.73
O6 1.81 -1.81 -0.35
C7 1.64 -0.73 -1.43
C8 0.61 0.13 -0.94
O9 1.49 1.11 -0.34
H10 -2.50 1.76 1.52
H11 -1.50 2.01 -0.13
H12 -2.72 0.64 0.11
H13 -0.18 0.62 1.89
H14 -1.43 -0.62 1.79
H15 -0.94 -1.15 -0.49
H16 1.26 -1.43 -2.36
H17 2.68 -0.26 -1.73
H18 0.20 0.83 -1.83
H19 0.86 1.97 0.03

Forces:
C1 1.14 5.14 3.05
C2 -6.42 -6.94 -2.92
C3 -3.13 0.74 5.41
C4 1.93 -2.86 4.69
O5 0.54 3.85 -7.44
O6 -0.91 0.89 0.83
C7 2.39 -5.36 -3.74
C8 2.61 5.84 -3.95
O9 -2.96 4.42 2.78
H10 1.76 -1.62 -2.66
H11 -1.02 -1.72 1.12
H12 -0.58 -1.09 -0.87
H13 2.88 1.97 2.39
H14 1.94 2.53 -1.57
H15 -1.09 -0.38 -0.53
H16 0.93 1.87 1.96
H17 -2.36 -1.06 1.08
H18 -0.33 -2.46 1.80
H19 2.66 -3.75 -1.44

COC(=O)CC(=O)NCBr

Energy above the relaxed shape: 2.03 eV

Positions:
C1 -0.23 2.86 -1.27
O2 0.57 1.75 -1.53
C3 -0.08 0.79 -0.87
O4 -1.10 0.99 -0.24
C5 0.59 -0.54 -1.05
C6 0.62 -1.47 0.16
O7 1.54 -2.23 0.33
N8 -0.49 -1.43 0.96
C9 -0.51 -2.18 2.16
Br10 0.30 -1.23 3.68
H11 -1.03 3.02 -1.87
H12 0.61 3.70 -2.02
H13 -0.09 3.37 -0.41
H14 0.05 -1.06 -1.84
H15 1.62 -0.41 -1.38
H16 -1.11 -0.65 0.84
H17 -1.53 -2.39 2.47
H18 0.08 -3.09 2.05

Forces:
C1 5.96 5.27 -5.15
O2 -1.33 -1.41 1.20
C3 0.64 -2.06 0.07
O4 0.10 -0.09 -0.05
C5 -0.09 -0.09 0.08
C6 0.03 -0.03 -0.04
O7 -0.01 0.00 0.01
N8 0.01 0.01 -0.01
C9 -0.03 0.01 0.04
Br10 -0.01 -0.01 -0.02
H11 -2.70 -0.44 -0.94
H12 -2.34 -1.64 1.90
H13 -0.26 0.49 2.87
H14 0.01 0.00 0.01
H15 0.00 0.01 0.00
H16 0.00 -0.02 0.03
H17 0.02 0.00 0.00
H18 0.00 0.00 -0.01

CC#Cc1cc(C2CCC2)[nH]n1

Energy above the relaxed shape: 2.12 eV

Positions:
C1 -0.92 4.14 3.44
C2 -0.41 3.00 2.63
C3 0.04 2.25 1.98
C4 0.51 1.09 1.22
C5 -0.12 0.34 0.27
C6 0.75 -0.59 -0.25
C7 0.66 -1.63 -1.26
C8 -0.51 -2.73 -1.07
C9 -0.66 -2.73 -2.60
C10 0.01 -1.25 -2.63
N11 1.88 -0.22 0.36
N12 1.83 0.82 1.28
H13 -0.54 5.20 3.11
H14 -2.04 4.23 3.33
H15 -0.70 4.09 4.42
H16 -1.19 0.45 0.03
H17 1.57 -2.11 -1.37
H18 -0.21 -3.62 -0.53
H19 -1.36 -2.21 -0.57
H20 -1.59 -2.73 -3.01
H21 -0.02 -3.50 -3.15
H22 -0.74 -0.47 -2.47
H23 0.66 -1.02 -3.47
H24 2.79 -0.71 0.28

Forces:
C1 -1.58 1.82 -4.58
C2 -6.97 13.49 10.71
C3 6.71 -13.76 -10.74
C4 2.02 3.22 1.70
C5 -4.37 -0.77 -1.28
C6 0.46 1.45 0.67
C7 -3.25 0.29 0.21
C8 1.03 1.37 -0.22
C9 3.05 0.90 -0.08
C10 0.02 -1.92 0.48
N11 3.78 -0.58 1.07
N12 -1.16 -1.83 -1.35
H13 -0.41 -2.18 0.24
H14 1.26 -0.26 0.20
H15 0.83 -0.56 3.58
H16 0.87 -0.22 0.13
H17 1.91 -1.02 -0.39
H18 -0.27 -0.03 -0.13
H19 0.46 -0.52 -0.30
H20 -2.64 -0.37 -0.89
H21 -0.60 1.00 0.90
H22 0.07 -0.25 -0.15
H23 -0.08 0.07 0.21
H24 -1.14 0.66 0.03

O=P(O)(O)O/C=C/Cc1ccccc1

Energy above the relaxed shape: 7.32 eV

Positions:
O1 -1.77 2.67 -3.60
P2 -1.02 3.28 -2.30
O3 -1.34 4.72 -2.22
O4 0.58 3.18 -2.35
O5 -1.38 2.52 -0.96
C6 -1.34 1.25 -0.84
C7 -1.13 0.46 0.34
C8 -1.39 -0.92 0.64
C9 0.05 -1.62 0.94
C10 0.15 -2.32 2.10
C11 1.42 -2.93 2.54
C12 2.45 -2.74 1.95
C13 2.39 -1.89 0.67
C14 1.16 -1.08 0.32
H15 -2.39 4.78 -2.47
H16 0.86 3.27 -3.19
H17 -1.59 0.65 -1.79
H18 -0.87 1.32 1.29
H19 -1.99 -1.25 1.23
H20 -1.39 -1.48 -0.45
H21 -0.80 -2.66 2.55
H22 1.17 -3.65 3.46
H23 3.42 -3.10 2.26
H24 3.32 -1.49 0.24
H25 1.24 -0.69 -0.59

Forces:
O1 3.02 1.98 5.17
P2 -1.36 -7.27 -7.04
O3 -4.71 4.36 0.68
O4 -2.32 -0.20 4.33
O5 0.60 4.93 0.56
C6 -0.32 -9.30 1.43
C7 -0.66 8.44 0.29
C8 10.88 -0.39 -11.12
C9 -2.70 3.22 1.48
C10 0.07 -2.37 0.59
C11 -13.00 -2.80 7.31
C12 9.53 3.79 -8.49
C13 -1.68 2.21 2.03
C14 4.73 -6.40 3.08
H15 3.76 0.03 0.73
H16 1.46 0.36 -4.05
H17 0.28 1.01 1.17
H18 -0.69 -2.93 -2.41
H19 -7.74 -3.32 7.03
H20 -1.33 1.32 2.22
H21 0.97 0.39 -0.01
H22 1.33 1.64 -1.87
H23 0.30 -0.28 -0.10
H24 -0.14 -0.66 0.01
H25 -0.27 2.23 -3.01

O=C/C=C\OCS

Energy above the relaxed shape: 2.04 eV

Positions:
O1 -1.16 1.39 3.04
C2 -0.79 1.10 2.07
C3 0.01 0.02 1.69
C4 0.46 -0.34 0.51
O5 0.12 0.46 -0.62
C6 0.58 -0.10 -1.82
S7 -0.15 -1.67 -2.35
H8 -1.17 1.64 1.21
H9 0.36 -0.71 2.55
H10 1.07 -1.26 0.39
H11 0.42 0.61 -2.47
H12 1.71 -0.39 -1.72
H13 -1.44 -1.06 -2.49

Forces:
O1 -5.17 4.02 16.29
C2 3.11 -2.16 -15.15
C3 2.81 -4.32 3.06
C4 -0.42 0.91 -1.90
O5 0.72 -1.95 1.55
C6 3.11 -4.16 3.64
S7 -2.04 1.22 -0.04
H8 0.02 0.60 -1.23
H9 -0.77 1.62 -1.67
H10 -0.51 0.90 -0.41
H11 -0.56 3.56 -3.84
H12 -1.84 0.83 -0.40
H13 1.54 -1.07 0.10

C=C(C)[C@@H](O)C(=O)CNC(C)=O

Energy above the relaxed shape: 6.12 eV

Positions:
C1 2.87 -0.41 -1.45
C2 1.67 0.35 -1.75
C3 0.69 0.19 -2.84
C4 1.43 1.31 -0.74
O5 1.46 2.59 -1.34
C6 0.05 1.11 0.00
O7 -0.92 1.93 0.04
C8 -0.10 -0.28 0.69
N9 -1.31 -0.35 1.39
C10 -1.63 -1.38 2.34
C11 -2.94 -1.48 2.72
O12 -0.82 -2.22 2.24
H13 3.00 -1.36 -2.32
H14 3.53 -0.43 -0.56
H15 1.13 -0.49 -3.46
H16 -0.22 0.17 -2.63
H17 0.94 1.29 -3.46
H18 2.21 1.30 0.08
H19 0.40 3.01 -1.09
H20 0.76 -0.44 1.39
H21 0.11 -0.99 -0.07
H22 -1.93 0.51 1.36
H23 -3.56 -0.40 2.64
H24 -2.75 -1.31 3.77
H25 -3.53 -2.16 2.43

Forces:
C1 -3.59 -2.03 -4.76
C2 4.37 -4.36 1.94
C3 9.58 5.52 -2.72
C4 -1.30 3.45 3.15
O5 -4.79 2.27 1.21
C6 -2.38 0.42 0.77
O7 3.90 -2.08 -0.71
C8 1.44 2.27 1.02
N9 -3.64 2.23 1.52
C10 3.30 3.36 -8.23
C11 -1.39 9.49 5.32
O12 2.74 -4.55 2.39
H13 0.14 2.72 2.83
H14 -0.60 0.55 -0.72
H15 0.18 -2.33 -1.94
H16 -7.75 -0.50 1.87
H17 -1.23 -2.89 1.50
H18 -0.89 -0.21 -0.82
H19 4.36 -1.63 -1.01
H20 -0.29 0.31 -0.37
H21 -0.41 -1.16 -0.89
H22 1.38 -1.47 -0.18
H23 1.65 -2.66 -0.59
H24 -1.13 -1.30 1.18
H25 -3.63 -5.41 -1.76

COCSCc1ccc(C#N)cc1

Energy above the relaxed shape: 8.90 eV

Positions:
C1 1.01 2.93 -2.18
O2 1.08 1.95 -1.62
C3 0.65 2.12 -0.09
S4 -1.22 2.22 0.02
C5 -1.36 0.34 -0.75
C6 -0.93 -0.69 -0.11
C7 -1.53 -1.05 1.07
C8 -0.97 -2.05 1.93
C9 0.25 -2.63 1.70
C10 0.75 -3.61 2.63
N11 1.18 -4.32 3.31
C12 0.87 -2.32 0.61
C13 0.52 -1.09 -0.25
H14 1.42 4.03 -1.79
H15 -0.14 3.42 -2.64
H16 1.62 2.86 -3.06
H17 0.86 1.39 0.63
H18 0.90 3.01 0.50
H19 -1.05 0.48 -1.88
H20 -2.57 0.19 -0.92
H21 -2.44 -0.77 1.44
H22 -1.58 -2.39 2.95
H23 1.75 -2.63 0.30
H24 0.82 -0.86 -1.16

Forces:
C1 -2.44 19.89 -11.14
O2 0.52 -15.07 14.47
C3 -2.89 1.16 -1.24
S4 1.36 -2.50 -1.19
C5 -7.35 8.56 -8.53
C6 8.02 -5.59 5.72
C7 1.94 -4.13 2.39
C8 -3.37 1.05 2.29
C9 -1.99 -1.79 3.41
C10 -4.61 7.98 -7.98
N11 4.81 -8.05 7.81
C12 -0.40 7.00 -5.70
C13 -6.17 -4.49 5.43
H14 -0.54 -2.50 0.21
H15 2.33 -1.65 1.22
H16 0.13 0.14 -1.28
H17 1.06 -2.27 -0.28
H18 0.85 0.73 -1.46
H19 -0.05 -0.16 2.47
H20 2.64 0.88 0.64
H21 -2.46 1.38 0.12
H22 1.60 1.10 -2.89
H23 4.46 -2.39 -0.89
H24 2.56 0.74 -3.61